Conformers, computed (gas phase, atoms numbered as in the SMILES, hydrogens last, from a machine-learned potential, ±0.1 kcal/mol)

**CC#C/C=C/C(=O)OCF**

conformer,shape,energy above the lowest (kcal/mol)
1,C4-C5-C6-O7 0°; C5-C6-O8-C9 -178°; C6-O8-C9-F10 85°,0.00
2,C4-C5-C6-O7 177°; C5-C6-O8-C9 176°; C6-O8-C9-F10 -84°,0.46
3,C4-C5-C6-O7 0°; C5-C6-O8-C9 180°; C6-O8-C9-F10 -180°,1.43
4,C4-C5-C6-O7 -180°; C5-C6-O8-C9 180°; C6-O8-C9-F10 -180°,1.88

**CC#C/C=C\C(=O)OCF**

conformer,shape,energy above the lowest (kcal/mol)
1,C4-C5-C6-O7 0°; C5-C6-O8-C9 177°; C6-O8-C9-F10 -85°,0.00
2,C4-C5-C6-O7 0°; C5-C6-O8-C9 -177°; C6-O8-C9-F10 85°,0.05
3,C4-C5-C6-O7 178°; C5-C6-O8-C9 178°; C6-O8-C9-F10 -84°,0.90
4,C4-C5-C6-O7 0°; C5-C6-O8-C9 180°; C6-O8-C9-F10 -180°,1.54
5,C4-C5-C6-O7 179°; C5-C6-O8-C9 -180°; C6-O8-C9-F10 180°,1.95

**CC#C/C=C\C(=O)OCOC(C)=O**

conformer,shape,energy above the lowest (kcal/mol)
1,C4-C5-C6-O7 -165°; C5-C6-O8-C9 -173°; C6-O8-C9-O10 84°; O8-C9-O10-C11 79°; C9-O10-C11-C12 -175°,0.00
2,C4-C5-C6-O7 -3°; C5-C6-O8-C9 178°; C6-O8-C9-O10 -84°; O8-C9-O10-C11 -82°; C9-O10-C11-C12 178°,0.97
3,C4-C5-C6-O7 1°; C5-C6-O8-C9 -178°; C6-O8-C9-O10 82°; O8-C9-O10-C11 -179°; C9-O10-C11-C12 178°,1.81
4,C4-C5-C6-O7 -3°; C5-C6-O8-C9 179°; C6-O8-C9-O10 177°; O8-C9-O10-C11 82°; C9-O10-C11-C12 -178°,1.93

**CC#C/C=C/C(=O)OCP(C)C**

conformer,shape,energy above the lowest (kcal/mol)
1,C4-C5-C6-O7 0°; C5-C6-O8-C9 -179°; C6-O8-C9-P10 101°; O8-C9-P10-C11 51°,0.00
2,C4-C5-C6-O7 0°; C5-C6-O8-C9 180°; C6-O8-C9-P10 180°; O8-C9-P10-C11 51°,0.63
3,C4-C5-C6-O7 179°; C5-C6-O8-C9 178°; C6-O8-C9-P10 -101°; O8-C9-P10-C11 51°,0.66
4,C4-C5-C6-O7 -180°; C5-C6-O8-C9 180°; C6-O8-C9-P10 179°; O8-C9-P10-C11 -51°,1.22
5,C4-C5-C6-O7 -1°; C5-C6-O8-C9 -179°; C6-O8-C9-P10 -178°; O8-C9-P10-C11 -174°,1.78

**CC#C/C=C/C(=O)OCc1ccc([N+](=O)[O-])cc1**

conformer,shape,energy above the lowest (kcal/mol)
1,C4-C5-C6-O7 0°; C5-C6-O8-C9 178°; C6-O8-C9-C10 -83°; O8-C9-C10-C11 -78°; C12-C13-N14-O15 0°,0.00
2,C4-C5-C6-O7 0°; C5-C6-O8-C9 179°; C6-O8-C9-C10 -82°; O8-C9-C10-C11 -75°; C12-C13-N14-O15 1°,0.01
3,C4-C5-C6-O7 1°; C5-C6-O8-C9 178°; C6-O8-C9-C10 -80°; O8-C9-C10-C11 -71°; C12-C13-N14-O15 1°,0.03
4,C4-C5-C6-O7 0°; C5-C6-O8-C9 -179°; C6-O8-C9-C10 -179°; O8-C9-C10-C11 -157°; C12-C13-N14-O15 0°,0.70
5,C4-C5-C6-O7 0°; C5-C6-O8-C9 -180°; C6-O8-C9-C10 180°; O8-C9-C10-C11 -88°; C12-C13-N14-O15 180°,0.87

**CC#C/C=C\C(=O)OCc1ccc([N+](=O)[O-])cc1**

conformer,shape,energy above the lowest (kcal/mol)
1,C4-C5-C6-O7 -178°; C5-C6-O8-C9 180°; C6-O8-C9-C10 -176°; O8-C9-C10-C11 -151°; C12-C13-N14-O15 -1°,0.00
2,C4-C5-C6-O7 -1°; C5-C6-O8-C9 180°; C6-O8-C9-C10 -86°; O8-C9-C10-C11 -85°; C12-C13-N14-O15 179°,0.19
3,C4-C5-C6-O7 4°; C5-C6-O8-C9 178°; C6-O8-C9-C10 -83°; O8-C9-C10-C11 -82°; C12-C13-N14-O15 -178°,0.19
4,C4-C5-C6-O7 3°; C5-C6-O8-C9 -180°; C6-O8-C9-C10 86°; O8-C9-C10-C11 -94°; C12-C13-N14-O15 -180°,0.23
5,C4-C5-C6-O7 1°; C5-C6-O8-C9 -179°; C6-O8-C9-C10 85°; O8-C9-C10-C11 -96°; C12-C13-N14-O15 180°,0.23